## Isomers, calculated (gas phase, 298.15 K, machine-learned potential, ±0.9 kJ/mol)

### C8H15N3O2

{"isomer": "NC(=O)[C@@]12CNCCC[C@@H]1OCN2", "enthalpy_above_the_lowest_of_these_kj_per_mol": 0}
{"isomer": "NC(=O)[C@@]12CNCCC[C@H]1OCN2", "enthalpy_above_the_lowest_of_these_kj_per_mol": 15}

### C6H11F3N4O3

{"isomer": "NN[C@@]1(OC(F)(F)F)CNCC[C@H]1[N+](=O)[O-]", "enthalpy_above_the_lowest_of_these_kj_per_mol": 0}
{"isomer": "NN[C@@]1(OC(F)(F)F)CNCC[C@@H]1[N+](=O)[O-]", "enthalpy_above_the_lowest_of_these_kj_per_mol": 2}

### C8H15NO3Si

{"isomer": "C[Si](C)(C)/C=N/C(=O)CCC(=O)O", "enthalpy_above_the_lowest_of_these_kj_per_mol": 0}
{"isomer": "C[Si](C)(C)/C=N\\C(=O)CCC(=O)O", "enthalpy_above_the_lowest_of_these_kj_per_mol": 2}

### C6H13NO

{"isomer": "COC[C@@H]1C[C@H]1CN", "enthalpy_above_the_lowest_of_these_kj_per_mol": 0}
{"isomer": "COC[C@@H]1C[C@@H]1CN", "enthalpy_above_the_lowest_of_these_kj_per_mol": 1}

### C6H8F3NO

{"isomer": "CC(=O)CC/N=C/C(F)(F)F", "enthalpy_above_the_lowest_of_these_kj_per_mol": 0}
{"isomer": "CC(=O)CC/N=C\\C(F)(F)F", "enthalpy_above_the_lowest_of_these_kj_per_mol": 18}

### C7H10N2O

{"isomer": "N#C[C@@H]1CCC(=O)[C@@H](N)C1", "enthalpy_above_the_lowest_of_these_kj_per_mol": 0}
{"isomer": "N#C[C@@H]1CCC(=O)[C@H](N)C1", "enthalpy_above_the_lowest_of_these_kj_per_mol": 3}